Calculated positions (Å), relaxed molecules. Atoms in no particular order

atom	x (Å)	y (Å)	z (Å)
H1	-0.706	3.011	-1.033
C2	0.401	-1.478	0.455
C3	0.831	0.187	-0.942
C4	1.225	-1.129	-0.570
Si5	-1.219	2.101	0.003
C6	-0.200	0.550	-0.122
O7	-0.469	-0.479	0.744
H8	1.255	0.794	-1.723
H9	-1.062	2.697	1.340
C10	0.316	-2.664	1.229
N11	0.266	-3.641	1.849
H12	-2.639	1.793	-0.236
H13	2.000	-1.741	-0.994

Bonds of each atom but hydrogen, with their lengths:
C2: C4 1.361, O7 1.356, C10 1.419
C3: C4 1.423, C6 1.366, H8 1.076
C4: C2 1.361, C3 1.423, H13 1.075
Si5: H1 1.471, C6 1.860, H9 1.472, H12 1.473
C6: C3 1.366, Si5 1.860, O7 1.372
O7: C2 1.356, C6 1.372
C10: C2 1.419, N11 1.158
N11: C10 1.158

Triple bond: C10#N11
Aromatic bonds: C2:C4, C2:O7, C3:C4, C3:C6, C6:O7

SMILES: N#Cc1ccc([SiH3])o1

Atoms in the order of the SMILES: N11, C10, C2, C4, C3, C6, Si5, O7


atom	x (Å)	y (Å)	z (Å)
H1	3.130	-1.070	-1.348
C2	2.244	-0.799	-1.926
H3	2.209	-1.400	-2.830
O4	1.052	-1.078	-1.192
C5	1.013	1.772	1.297
H6	-1.883	-1.555	-0.733
H7	-1.275	0.119	-0.769
C8	-2.683	-0.277	0.758
F9	-3.726	0.083	0.001
O10	-0.469	-1.117	0.702
F11	-2.348	0.775	1.512
H12	1.734	1.366	2.008
H13	2.290	0.257	-2.184
O14	0.910	0.938	0.140
P15	1.049	-0.667	0.374
C16	-1.544	-0.717	-0.126
H17	0.042	1.863	1.780
H18	1.349	2.748	0.961
F19	-3.091	-1.244	1.579

Bonds of each atom but hydrogen, with their lengths:
C2: H1 1.092, H3 1.086, O4 1.427, H13 1.088
O4: C2 1.427, P15 1.619
C5: H12 1.091, O14 1.430, H17 1.088, H18 1.086
C8: F9 1.338, F11 1.337, C16 1.507, F19 1.333
F9: C8 1.338
O10: P15 1.617, C16 1.415
F11: C8 1.337
O14: C5 1.430, P15 1.628
P15: O4 1.619, O10 1.617, O14 1.628
C16: H6 1.089, H7 1.088, C8 1.507, O10 1.415
F19: C8 1.333

SMILES: COP(OC)OCC(F)(F)F

Atoms in the order of the SMILES: C5, O14, P15, O4, C2, O10, C16, C8, F9, F11, F19